Calculated effects of one substituent (gas phase, 298.15 K, from a machine-learned potential, ±0.5 kcal/mol):

Bond dissociation enthalpy:

substituent,molecule,product,bond dissociation enthalpy (kcal/mol)
chloro,FCCCCCCl,FCCC[CH]CCl + [H],98.0
carboxy,O=C(O)CCCCCF,O=C(O)C[CH]CCCF + [H],98.3
acetamido,CC(=O)NCCCCCF,CC(=O)NC[CH]CCCF + [H],98.5
H,CCCCCF,C[CH]CCCF + [H],98.7
methyl,CCCCCCF,CC[CH]CCCF + [H],99.0
vinyl,C=CCCCCCF,C=CC[CH]CCCF + [H],99.3
methoxy,COCCCCCF,COC[CH]CCCF + [H],99.9
ethynyl,C#CCCCCCF,C#CC[CH]CCCF + [H],100.1

Deprotonation enthalpy:

substituent,molecule,product,deprotonation enthalpy (kcal/mol)
4-cyanophenyl,COC(O)(O)Cc1ccc(C#N)cc1,COC([O-])(O)Cc1ccc(C#N)cc1,341.5
formyl,COC(O)(O)CC=O,COC([O-])(O)CC=O,347.0
acetamido,COC(O)(O)CNC(C)=O,COC([O-])(O)CNC(C)=O,349.9
ethynyl,C#CCC(O)(O)OC,C#CCC([O-])(O)OC,351.0
propynyl,CC#CCC(O)(O)OC,CC#CCC([O-])(O)OC,353.2
H,COC(C)(O)O,COC(C)([O-])O,355.1

Hydration of the carbonyl group with O:

substituent,molecule,product,reaction enthalpy (kcal/mol)
H,CC(C)CC=O,CC(C)CC(O)O,-6.7
carboxymethyl,CC(C)CC(=O)CC(=O)O,CC(C)CC(O)(O)CC(=O)O,-6.5
fluoromethyl,CC(C)CC(=O)CF,CC(C)CC(O)(O)CF,-5.1
allyl,C=CCC(=O)CC(C)C,C=CCC(O)(O)CC(C)C,-5.0
hydroxymethyl,CC(C)CC(=O)CO,CC(C)CC(O)(O)CO,-4.4
benzyl,CC(C)CC(=O)Cc1ccccc1,CC(C)CC(O)(O)Cc1ccccc1,-4.1
2-hydroxyethyl,CC(C)CC(=O)CCO,CC(C)CC(O)(O)CCO,-2.9
vinyl,C=CC(=O)CC(C)C,C=CC(O)(O)CC(C)C,-2.1